## Bond dissociation enthalpy by substituent, computed (isolated molecules, 298.15 K, from a machine-learned potential, ±0.5 kcal/mol)

| substituent | molecule | product | bond dissociation enthalpy (kcal/mol) |
| --- | --- | --- | --- |
| 4-pyridyl | c1cc(CCCC2CCC2)ccn1 | [CH](CCC1CCC1)c1ccncc1 + [H] | 88.2 |
| chloro | ClCCCC1CCC1 | Cl[CH]CCC1CCC1 + [H] | 97.5 |
| aminomethyl | NCCCCC1CCC1 | NC[CH]CCC1CCC1 + [H] | 99.3 |
| fluoro | FCCCC1CCC1 | F[CH]CCC1CCC1 + [H] | 99.5 |
| H | CCCC1CCC1 | [CH2]CCC1CCC1 + [H] | 101.3 |